Computed vibrations (isolated molecules, harmonic)

CS[C@H]1C[C@H](NN)C[C@@H]2CCCNC[C@H]3CCCC[C@@]231, C16H31N3S:

Vibrational wavenumbers, cm⁻¹: 37, 64, 76, 94, 121, 150, 155, 169, 180, 186, 212, 221, 236, 250, 254, 276, 298, 327, 337, 347, 354, 370, 398, 420, 426, 453, 475, 480, 495, 531, 579, 587, 611, 652, 693, 741, 771, 782, 791, 798, 818, 835, 852, 867, 877, 897, 928, 935, 941, 948, 963, 969, 973, 975, 988, 1010, 1031, 1032, 1042, 1069, 1081, 1104, 1112, 1122, 1124, 1137, 1154, 1158, 1164, 1172, 1189, 1207, 1214, 1241, 1248, 1253, 1264, 1271, 1292, 1298, 1300, 1310, 1321, 1325, 1332, 1354, 1354, 1357, 1363, 1369, 1373, 1377, 1379, 1389, 1391, 1393, 1401, 1405, 1417, 1422, 1429, 1475, 1480, 1485, 1489, 1490, 1491, 1495, 1497, 1506, 1510, 1512, 1516, 1520, 1532, 1678, 2939, 2979, 3004, 3010, 3015, 3016, 3016, 3028, 3029, 3032, 3032, 3036, 3040, 3043, 3046, 3052, 3056, 3069, 3070, 3073, 3078, 3092, 3105, 3112, 3114, 3140, 3145, 3431, 3524, 3551, 3569
Zero-point energy: 12.773 eV
Entropy at 298.15 K (vibrations below 60 cm^-1 counted as 60): 585.4 J/(mol K)
Rotational constants (GHz): 0.386, 0.298, 0.243

CS[C@H]1C[C@H](Nc2nnn[nH]2)[C@@]2(C(=O)O)COC[C@@H]3[C@@H](O)CC[C@@]132, C14H21N5O4S:

Vibrational wavenumbers, cm⁻¹: 27, 35, 51, 66, 77, 86, 115, 136, 145, 155, 169, 188, 195, 200, 209, 233, 261, 274, 281, 305, 332, 344, 352, 395, 430, 442, 471, 477, 481, 501, 517, 545, 561, 590, 618, 630, 645, 678, 697, 714, 724, 742, 750, 776, 809, 847, 853, 876, 887, 912, 955, 965, 981, 987, 990, 999, 1001, 1032, 1038, 1041, 1052, 1072, 1079, 1084, 1100, 1114, 1130, 1135, 1148, 1155, 1163, 1177, 1190, 1210, 1227, 1238, 1247, 1263, 1275, 1285, 1294, 1311, 1324, 1329, 1334, 1344, 1347, 1355, 1358, 1360, 1364, 1380, 1387, 1395, 1398, 1423, 1456, 1468, 1476, 1490, 1490, 1497, 1499, 1507, 1513, 1537, 1639, 1775, 2972, 3030, 3044, 3048, 3054, 3056, 3063, 3070, 3076, 3089, 3104, 3108, 3111, 3120, 3121, 3140, 3153, 3551, 3678, 3748, 3753
Zero-point energy: 10.060 eV
Entropy at 298.15 K (vibrations below 60 cm^-1 counted as 60): 635.7 J/(mol K)
Rotational constants (GHz): 0.336, 0.168, 0.152